# Reaction enthalpies from bond strengths, calculated (isolated molecules, 298.15 K, bond dissociation enthalpies in kJ/mol, machine-learned potential, ±2 kJ/mol)

CC(C)C1CCCC(Cl)C1 + C (methane) -> CC(C)C1CCC(C)C(Cl)C1 + [H][H] (hydrogen)
Broken: C-H in CC(C)C1CCCC(Cl)C1 411.7, C-H in C (methane) 438.0
Formed: C-C in CC(C)C1CCC(C)C(Cl)C1 370.0, H-H in [H][H] (hydrogen) 435.4
ΔH = 849.7 - 805.4 = 44.3 kJ/mol

CC(C)C1CCCC(F)C1 + BrBr (bromine) -> CC(C)Br + FC1CCCC(Br)C1
Broken: C-C in CC(C)C1CCCC(F)C1 357.5, Br-Br in BrBr (bromine) 192.5
Formed: C-Br in CC(C)Br 297.8, C-Br in FC1CCCC(Br)C1 299.2
ΔH = 550.0 - 597.0 = -47.0 kJ/mol